Table of single atoms of H, Na and O, Na7H7O8, computed

Start (Å):
O -4.03 -2.57 -0.08
O -1.99 -2.60 -0.03
H -0.20 -2.54 -0.01
Na 1.73 -2.67 0.09
H 3.57 -2.59 -0.01
H 3.98 -1.27 0.08
Na 3.94 0.75 -0.05
O 4.00 2.73 -0.01
H 2.00 2.73 0.06
H 0.13 2.71 -0.02
O -1.76 2.66 0.02
O -3.58 2.68 0.01
Na -3.97 1.16 0.02
H -3.95 -0.77 0.02
O -3.94 -2.62 -2.02
H -4.00 -2.62 -3.89
O -4.00 2.57 -1.94
Na -3.97 2.71 -3.93
Na 3.97 -2.73 -2.08
Na 3.86 -2.70 -3.99
O 4.00 2.79 -1.95
Na 3.94 2.70 -3.99

Relaxed: Na7H3O8 and 2 H2 (hydrogen)
Energy released: 41.6 eV, ±2%